**Calculated enthalpies of isomers (gas phase, 298.15 K)**

**C7H10ClNO2 (±0.2 kcal/mol)**

| isomer | ΔH relative to the lowest isomer listed (kcal/mol) |
| --- | --- |
| NC(=O)[C@H]1CCC(=O)[C@H](Cl)C1 | 0.0 |
| NC(=O)[C@H]1CCC(=O)[C@@H](Cl)C1 | 2.0 |

**C14H13NO2 (±0.7 kcal/mol)**

| isomer | ΔH relative to the lowest isomer listed (kcal/mol) |
| --- | --- |
| C=C(C)[C@H]1C(=O)OC[C@@H]1c1ccc(C#N)cc1 | 20.3 |
| Nc1ccc(/C=C/C(=O)Cc2ccco2)cc1 | 33.3 |
| CC(=O)Oc1ccc2ccc(C3CC3)nc2c1 | 16.5 |
| C#CC[C@H]1C(=O)NC(=O)[C@@H]1Cc1ccccc1 | 23.7 |
| O=C(c1ccncc1)c1ccccc1CCO | 18.2 |
| O=C(NCc1ccccc1)c1cccc(O)c1 | 0.0 |
| CCc1cccc(-c2ccc([N+](=O)[O-])cc2)c1 | 64.6 |
| O=C(c1cc2ccccc2cn1)[C@H]1CCOC1 | 17.3 |

**C7H17N2O2PS (±0.6 kcal/mol)**

| isomer | ΔH relative to the lowest isomer listed (kcal/mol) |
| --- | --- |
| CP(C)[C@H]1CC[C@H](S(N)(=O)=O)NC1 | 5.4 |
| CP(C)NS(=O)(=O)C1CCNCC1 | 0.0 |

**C9H16F3NO2Si (±0.3 kcal/mol)**

| isomer | ΔH relative to the lowest isomer listed (kcal/mol) |
| --- | --- |
| CC(=O)N[C@H]1CO[C@H]1[Si](C)(C)CC(F)(F)F | 2.2 |
| CC(=O)N[C@H]1CO[C@@H]1[Si](C)(C)CC(F)(F)F | 0.0 |

**C18H29N5S (±0.3 kcal/mol)**

| isomer | ΔH relative to the lowest isomer listed (kcal/mol) |
| --- | --- |
| CCc1ncsc1N[C@H](CN)[C@H]1CC[C@@H]2NC[C@]21C(C)(C)CC#N | 26.9 |
| CCc1ncsc1N[C@H](CN)[C@H]1CC[C@H]2NC[C@@]21C(C)(C)CC#N | 33.6 |
| CCc1ncsc1N[C@H](CN)[C@@H]1CC[C@H]2NC[C@]21C(C)(C)CC#N | 3.3 |
| CCc1ncsc1N[C@H](CN)[C@H]1CC[C@@H]2NC[C@@]21C(C)(C)CC#N | 0.0 |

**C12H13N3O3 (±0.8 kcal/mol)**

| isomer | ΔH relative to the lowest isomer listed (kcal/mol) |
| --- | --- |
| N#Cc1ccc([C@H](N)C(=O)NCCC(=O)O)cc1 | 16.4 |
| CC(=O)N[C@H]1C(=O)NC(=O)[C@H]1c1ccc(N)cc1 | 0.0 |
| CC(=O)c1cc(CO)c(C)c(Cc2nnno2)c1 | 83.9 |
| NCc1ccccc1OCc1c[nH]cc1[N+](=O)[O-] | 113.5 |
| C#CNC(=O)c1cc(C)cc(C(=O)O)c1NCN | 60.6 |
| COc1n[nH]c(O[C@H]2COc3ccccc3C2)n1 | 59.6 |

**C9H13NO3 (±0.2 kcal/mol)**

| isomer | ΔH relative to the lowest isomer listed (kcal/mol) |
| --- | --- |
| CC(=O)C/C=N\C(=O)CCC(C)=O | 0.0 |
| CC(=O)C/C=N/C(=O)CCC(C)=O | 2.1 |

**C19H16F2N2O (±0.3 kcal/mol)**

| isomer | ΔH relative to the lowest isomer listed (kcal/mol) |
| --- | --- |
| C#C[C@]1(F)CNC[C@@](F)(COC#Cc2cccc3ncccc23)C1 | 0.5 |
| C#C[C@]1(F)CNC[C@](F)(COC#Cc2cccc3ncccc23)C1 | 0.0 |